**Heats of reaction (calculated, gas phase, 298.15 K, from a machine-learned potential, ±3 kJ/mol)**

| reaction | type | ΔH (kJ/mol) | Gibbs energy of reaction (kJ/mol) |
| --- | --- | --- | --- |
| CC(=O)C1CCC(C=O)C1=O + chlorine, ClCl = CC(=O)C1CC(Cl)C(C=O)C1=O + hydrogen chloride, Cl | chlorination of a saturated carbon | -123.0 | -120.7 |
| CC(=O)C1CCC(C=O)C1=O + methanol, CO = COC(C)(O)C1CCC(C=O)C1=O | addition of methanol to the carbonyl group | -47.5 | 9.9 |
| C#Cc1cccc(N)c1C(=NO)B(O)O + nitric acid, O[N+](=O)[O-] = C#Cc1ccc([N+](=O)[O-])c(N)c1C(=NO)B(O)O + water, O | nitration of the aromatic ring with nitric acid | -114.6 | -105.5 |
| C#Cc1cccc(N)c1C(=NO)B(O)O + chlorine, ClCl = C#Cc1cc(Cl)cc(N)c1C(=NO)B(O)O + hydrogen chloride, Cl | chlorination of the aromatic ring | -121.0 | -118.3 |
| O=C(NC1CCCSC1)c1ccc2nonc2c1 + methane, C = Cc1ccc2nonc2c1 + O=CNC1CCCSC1 | exchange of groups with methane | 25.7 | 13.2 |
| O=C(NC1CCCSC1)c1ccc2nonc2c1 + chlorine, ClCl = O=C(NC1CCCSC1)c1ccc2nonc2c1Cl + hydrogen chloride, Cl | chlorination of the aromatic ring | -111.0 | -106.3 |
| COc1ccc(C(F)(F)F)[nH]1 + methane, C = COc1ccc(C)[nH]1 + fluoroform, FC(F)F | exchange of groups with methane | 19.7 | 11.6 |
| COc1ccc(C(F)(F)F)[nH]1 + nitric acid, O[N+](=O)[O-] = COc1[nH]c(C(F)(F)F)cc1[N+](=O)[O-] + water, O | nitration of the aromatic ring with nitric acid | -110.9 | -106.5 |
| CS(=O)(=O)c1cocc1C(=O)O + nitric acid, O[N+](=O)[O-] = CS(=O)(=O)c1c(C(=O)O)coc1[N+](=O)[O-] + water, O | nitration of the aromatic ring with nitric acid | -65.4 | -57.6 |
| CS(=O)(=O)c1cocc1C(=O)O + nitric acid, O[N+](=O)[O-] = CS(=O)(=O)c1coc([N+](=O)[O-])c1C(=O)O + water, O | nitration of the aromatic ring with nitric acid | -73.6 | -68.7 |
| CC(=S)OCC1CC1 + methane, C = methylcyclopropane, CC1CC1 + COC(C)=S | exchange of groups with methane | 23.5 | 16.0 |
| CC(=S)OCC1CC1 + hydrogen, [H][H] = CC(=S)OCC(C)C | opening of the three-membered ring with hydrogen | -159.2 | -125.7 |
| O=CCOC(=O)NC[N+](=O)[O-] + methanol, CO = COC(O)COC(=O)NC[N+](=O)[O-] | addition of methanol to the carbonyl group | -59.2 | -2.6 |
| O=CCOC(=O)NC[N+](=O)[O-] + 3 hydrogen, [H][H] = NCNC(=O)OCC=O + 2 water, O | reduction of the nitro group with hydrogen | -447.9 | -434.2 |
| COC(O)C(=O)CC(C)C + methanol, CO = COC(O)C(O)(CC(C)C)OC | addition of methanol to the carbonyl group | -39.4 | 18.1 |
| COC(O)C(=O)CC(C)C + methylamine, CN = CN=C(CC(C)C)C(O)OC + water, O | imine formation with methylamine | -8.6 | -0.2 |